Bond dissociation enthalpy by substituent (computed, gas phase, 298.15 K, machine-learned potential, ±0.6 kcal/mol)

substituent: molecule, product, bond dissociation enthalpy (kcal/mol)
- methyl: CCC(=O)Nc1cccc(Cc2ccccc2)c1, CCC(=O)Nc1[c]ccc(Cc2ccccc2)c1 + [H], 113.2
- H: CC(=O)Nc1cccc(Cc2ccccc2)c1, CC(=O)Nc1[c]ccc(Cc2ccccc2)c1 + [H], 113.3
- hydroxy: O=C(CO)Nc1cccc(Cc2ccccc2)c1, O=C(CO)Nc1[c]ccc(Cc2ccccc2)c1 + [H], 113.6
- amino: NCC(=O)Nc1cccc(Cc2ccccc2)c1, NCC(=O)Nc1[c]ccc(Cc2ccccc2)c1 + [H], 113.6
- fluoro: O=C(CF)Nc1cccc(Cc2ccccc2)c1, O=C(CF)Nc1[c]ccc(Cc2ccccc2)c1 + [H], 113.6
- chloro: O=C(CCl)Nc1cccc(Cc2ccccc2)c1, O=C(CCl)Nc1[c]ccc(Cc2ccccc2)c1 + [H], 113.6
- mercapto: O=C(CS)Nc1cccc(Cc2ccccc2)c1, O=C(CS)Nc1[c]ccc(Cc2ccccc2)c1 + [H], 113.7
- bromo: O=C(CBr)Nc1cccc(Cc2ccccc2)c1, O=C(CBr)Nc1[c]ccc(Cc2ccccc2)c1 + [H], 113.9

- H: O=[N+]([O-])c1ccncn1, O=[N+]([O-])c1[c]cncn1 + [H], 116.6
- isopropyl: CC(C)c1nccc([N+](=O)[O-])n1, CC(C)c1nc[c]c([N+](=O)[O-])n1 + [H], 116.9
- tert-butyl: CC(C)(C)c1nccc([N+](=O)[O-])n1, CC(C)(C)c1nc[c]c([N+](=O)[O-])n1 + [H], 116.9
- methyl: Cc1nccc([N+](=O)[O-])n1, Cc1nc[c]c([N+](=O)[O-])n1 + [H], 117.0
- acetyl: CC(=O)c1nccc([N+](=O)[O-])n1, CC(=O)c1nc[c]c([N+](=O)[O-])n1 + [H], 117.1
- aminomethyl: NCc1nccc([N+](=O)[O-])n1, NCc1nc[c]c([N+](=O)[O-])n1 + [H], 117.1
- chloromethyl: O=[N+]([O-])c1ccnc(CCl)n1, O=[N+]([O-])c1[c]cnc(CCl)n1 + [H], 117.2
- trifluoromethyl: O=[N+]([O-])c1ccnc(C(F)(F)F)n1, O=[N+]([O-])c1[c]cnc(C(F)(F)F)n1 + [H], 117.5
- carboxy: O=C(O)c1nccc([N+](=O)[O-])n1, O=C(O)c1nc[c]c([N+](=O)[O-])n1 + [H], 117.8
- acetoxy: CC(=O)Oc1nccc([N+](=O)[O-])n1, CC(=O)Oc1nc[c]c([N+](=O)[O-])n1 + [H], 117.9
- dimethylamino: CN(C)c1nccc([N+](=O)[O-])n1, CN(C)c1nc[c]c([N+](=O)[O-])n1 + [H], 118.1
- nitro: O=[N+]([O-])c1ccnc([N+](=O)[O-])n1, O=[N+]([O-])c1[c]cnc([N+](=O)[O-])n1 + [H], 118.1
- acetamido: CC(=O)Nc1nccc([N+](=O)[O-])n1, CC(=O)Nc1nc[c]c([N+](=O)[O-])n1 + [H], 118.3

- bromo: CC(Br)CCC#N, [CH2]C(C)Br + [CH2]C#N, 81.6
- tert-butyl: CC(CCC#N)C(C)(C)C, [CH2]C(C)C(C)(C)C + [CH2]C#N, 82.3
- methylsulfonyl: CC(CCC#N)S(C)(=O)=O, [CH2]C(C)S(C)(=O)=O + [CH2]C#N, 82.5
- methylthio: CSC(C)CCC#N, [CH2]C(C)SC + [CH2]C#N, 82.9
- dimethoxyphosphoryl: COP(=O)(OC)C(C)CCC#N, [CH2]C(C)P(=O)(OC)OC + [CH2]C#N, 82.9
- mercapto: CC(S)CCC#N, [CH2]C(C)S + [CH2]C#N, 82.9
- isopropyl: CC(C)C(C)CCC#N, [CH2]C(C)C(C)C + [CH2]C#N, 83.1
- trifluoromethyl: CC(CCC#N)C(F)(F)F, [CH2]C(C)C(F)(F)F + [CH2]C#N, 83.2
- ethyl: CCC(C)CCC#N, [CH2]C(C)CC + [CH2]C#N, 83.4
- phosphono: CC(CCC#N)P(=O)(O)O, [CH2]C(C)P(=O)(O)O + [CH2]C#N, 83.5
- chloro: CC(Cl)CCC#N, [CH2]C(C)Cl + [CH2]C#N, 83.5
- H: CCCCC#N, [CH2]CC + [CH2]C#N, 83.5
- methyl: CC(C)CCC#N, [CH2]C(C)C + [CH2]C#N, 83.6
- benzyl: CC(CCC#N)Cc1ccccc1, [CH2]C(C)Cc1ccccc1 + [CH2]C#N, 83.7
- hydroxymethyl: CC(CO)CCC#N, [CH2]C(C)CO + [CH2]C#N, 83.8
- aminomethyl: CC(CN)CCC#N, [CH2]C(C)CN + [CH2]C#N, 83.9
- nitro: CC(CCC#N)[N+](=O)[O-], [CH2]C(C)[N+](=O)[O-] + [CH2]C#N, 83.9
- formyl: CC(C=O)CCC#N, [CH2]C(C)C=O + [CH2]C#N, 84.3
- cyclopropyl: CC(CCC#N)C1CC1, [CH2]C(C)C1CC1 + [CH2]C#N, 84.4
- carboxy: CC(CCC#N)C(=O)O, [CH2]C(C)C(=O)O + [CH2]C#N, 84.5
- cyano: CC(C#N)CCC#N, [CH2]C(C)C#N + [CH2]C#N, 84.5
- dimethylamino: CC(CCC#N)N(C)C, [CH2]C(C)N(C)C + [CH2]C#N, 84.7
- vinyl: C=CC(C)CCC#N, [CH2]C(C)C=C + [CH2]C#N, 84.7
- acetoxy: CC(=O)OC(C)CCC#N, [CH2]C(C)OC(C)=O + [CH2]C#N, 84.8
- methoxycarbonyl: COC(=O)C(C)CCC#N, [CH2]C(C)C(=O)OC + [CH2]C#N, 84.8
- fluoro: CC(F)CCC#N, [CH2]C(C)F + [CH2]C#N, 84.9
- amino: CC(N)CCC#N, [CH2]C(C)N + [CH2]C#N, 84.9
- phenyl: CC(CCC#N)c1ccccc1, [CH2]C(C)c1ccccc1 + [CH2]C#N, 85.0
- hydroxy: CC(O)CCC#N, [CH2]C(C)O + [CH2]C#N, 85.1
- azido: CC(CCC#N)N=[N+]=[N-], [CH2]C(C)N=[N+]=[N-] + [CH2]C#N, 85.1
- ethynyl: C#CC(C)CCC#N, C#CC([CH2])C + [CH2]C#N, 85.2
- acetamido: CC(=O)NC(C)CCC#N, [CH2]C(C)NC(C)=O + [CH2]C#N, 85.3
- acetyl: CC(=O)C(C)CCC#N, [CH2]C(C)C(C)=O + [CH2]C#N, 85.4
- methoxy: COC(C)CCC#N, [CH2]C(C)OC + [CH2]C#N, 85.9
- carbamoyl: CC(CCC#N)C(N)=O, [CH2]C(C)C(N)=O + [CH2]C#N, 86.0
- phosphonooxy: CC(CCC#N)OP(=O)(O)O, [CH2]C(C)OP(=O)(O)O + [CH2]C#N, 88.6